# Enthalpies of isomers (computed, gas phase, 298.15 K)

## C8H14O3 (±2 kJ/mol)

isomer,ΔH relative to the lowest isomer listed (kJ/mol)
CO[C@@H]1CC[C@H](CCO)C1=O,93
O=C1[C@@H](CCO)CC[C@H]1CO,34
CC[C@@H]1C[C@@H](C(=O)OC)CO1,31
CC[C@@H]1CO[C@@H](OC(C)=O)C1,0
CO[C@@H]1C[C@@H](CO)CCC1=O,82
O=C1CC[C@@H](CO)C[C@H]1CO,31

## C5H8O3 (±0.8 kJ/mol)

isomer,ΔH relative to the lowest isomer listed (kJ/mol)
CC(=O)C/C=C/OO,8
CC(=O)C/C=C\OO,0

## C13H21N4P (±1.2 kJ/mol)

isomer,ΔH relative to the lowest isomer listed (kJ/mol)
CC[P@@](C)[C@@H]1CC[C@@H]2c3cnnnc3CN[C@H]2C1,4
CC[P@@](C)[C@H]1CC[C@@H]2c3cnnnc3CN[C@@H]2C1,0
CC[P@@](C)[C@@H]1CC[C@H]2c3cnnnc3CN[C@H]2C1,0
CC[P@@](C)[C@@H]1CC[C@@H]2c3cnnnc3CN[C@@H]2C1,2